## Conformers, calculated (isolated molecules, atoms numbered as in the SMILES, hydrogens last, ±0.1 kcal/mol)

### C[C@@H]1CCC[C@@](O)(N(C)C)C[C@@]2(OC(F)(F)F)CNN[C@H]12

| conformer | shape | relative energy (kcal/mol) |
| --- | --- | --- |
| 1 | C5-C6-O7-H32 -164°; C5-C6-N8-C9 -169°; C11-C12-O13-C14 84°; C12-O13-C14-F15 79° | 0.00 |
| 2 | C5-C6-O7-H32 48°; C5-C6-N8-C9 -169°; C11-C12-O13-C14 85°; C12-O13-C14-F15 80° | 0.48 |
| 3 | C5-C6-O7-H32 166°; C5-C6-N8-C9 73°; C11-C12-O13-C14 73°; C12-O13-C14-F15 -41° | 4.18 |
| 4 | C5-C6-O7-H32 46°; C5-C6-N8-C9 -175°; C11-C12-O13-C14 91°; C12-O13-C14-F15 -43° | 6.34 |
| 5 | C5-C6-O7-H32 -103°; C5-C6-N8-C9 -44°; C11-C12-O13-C14 82°; C12-O13-C14-F15 80°; hydrogen bond O7-H···O13 1.89 Å | 6.39 |

### C[C@@H]1CCC[C@@](O)(N(C)C)C[C@]2(OC(F)(F)F)CNN[C@H]12

| conformer | shape | relative energy (kcal/mol) |
| --- | --- | --- |
| 1 | C5-C6-O7-H32 61°; C5-C6-N8-C9 -160°; C11-C12-O13-C14 -79°; C12-O13-C14-F15 -87° | 0.00 |
| 2 | C5-C6-O7-H32 -47°; C5-C6-N8-C9 -32°; C11-C12-O13-C14 -78°; C12-O13-C14-F15 33° | 1.48 |
| 3 | C5-C6-O7-H32 -62°; C5-C6-N8-C9 -167°; C11-C12-O13-C14 -53°; C12-O13-C14-F15 -38° | 2.29 |
| 4 | C5-C6-O7-H32 -173°; C5-C6-N8-C9 -178°; C11-C12-O13-C14 -93°; C12-O13-C14-F15 44° | 3.23 |
| 5 | C5-C6-O7-H32 -173°; C5-C6-N8-C9 -178°; C11-C12-O13-C14 82°; C12-O13-C14-F15 93° | 3.44 |

### C[C@@H]1CCC[C@](O)(N(C)C)C[C@@]2(OC(F)(F)F)CNN[C@@H]12

| conformer | shape | relative energy (kcal/mol) |
| --- | --- | --- |
| 1 | C5-C6-O7-H32 170°; C5-C6-N8-C9 -180°; C11-C12-O13-C14 48°; C12-O13-C14-F15 -86° | 0.00 |
| 2 | C5-C6-O7-H32 175°; C5-C6-N8-C9 162°; C11-C12-O13-C14 85°; C12-O13-C14-F15 84° | 0.46 |
| 3 | C5-C6-O7-H32 -164°; C5-C6-N8-C9 44°; C11-C12-O13-C14 92°; C12-O13-C14-F15 -44° | 0.85 |
| 4 | C5-C6-O7-H32 -77°; C5-C6-N8-C9 -45°; C11-C12-O13-C14 165°; C12-O13-C14-F15 173° | 2.20 |
| 5 | C5-C6-O7-H32 -84°; C5-C6-N8-C9 -31°; C11-C12-O13-C14 179°; C12-O13-C14-F15 -173° | 4.30 |